**Interaction energies of CC(C)C#[N+][O-] and pyrrole, c1cc[nH]c1, N···N (calculated, gas phase, molecules kept rigid in the shapes that they have in contact, zero with the same shapes far apart, from a machine-learned potential, ±0.004 eV)**

distance (Å),energy (eV)
2.58,-0.185
2.78,-0.356
2.98,-0.395
3.18,-0.374
3.38,-0.331
3.68,-0.261
3.98,-0.202
4.48,-0.131
4.98,-0.088
5.98,-0.043
6.98,-0.025
8.98,-0.010